# Calculated acidities of C=CCCC(O)O (gas phase, 298.15 K, ±1.8 kJ/mol)

ion formed: atom | deprotonation enthalpy (kJ/mol)
- C=CCCC([O-])O: O | 1515